# Electron affinities of radicals (computed, gas phase, 298.15 K, from a machine-learned potential, ±0.6 kcal/mol)

| radical | anion | electron affinity (kcal/mol) |
| --- | --- | --- |
| COC(=O)[C]1CCCC1Cc1ccccc1 | COC(=O)[C-]1CCCC1Cc1ccccc1 | 36.3 |
| [O]Cc1cccc(C(=O)OCS)c1 | O=C(OCS)c1cccc(C[O-])c1 | 55.4 |
| O=C(OC[S])c1cccc(CO)c1 | O=C(OC[S-])c1cccc(CO)c1 | 59.4 |
| CN(C)c1nc(F)ccc1S(=O)(=O)[N]Cc1ncccc1F | CN(C)c1nc(F)ccc1S(=O)(=O)[N-]Cc1ncccc1F | 83.4 |
| COC1CCCC([N]S(=O)(=O)c2nnno2)C1 | COC1CCCC([N-]S(=O)(=O)c2nnno2)C1 | 96.7 |